Enthalpies of homolysis (computed, isolated molecules, 298.15 K, some bonds left out, machine-learned potential, ±0.5 kcal/mol):

CSCC(=O)c1cccc(N(C)C)c1:

| bond | radicals formed | enthalpy of homolysis (kcal/mol) |
| --- | --- | --- |
| C-H | CSCC(=O)c1[c]ccc(N(C)C)c1 + [H] | 112.5 |
| C-H | CSCC(=O)c1c[c]cc(N(C)C)c1 + [H] | 112.4 |
| C-H | CSCC(=O)c1cc[c]c(N(C)C)c1 + [H] | 111.3 |
| C-H | CSCC(=O)c1[c]c(N(C)C)ccc1 + [H] | 110.2 |
| C-C | CSC[C]=O + CN(C)c1c[c]ccc1 | 98.7 |
| C-N | CSCC(=O)c1c[c]ccc1 + C[N]C | 95.2 |
| C-H | [CH2]SCC(=O)c1cccc(N(C)C)c1 + [H] | 94.3 |
| C-H | [CH2]N(C)c1cccc(C(=O)CSC)c1 + [H] | 90.1 |
| C-H | CS[CH]C(=O)c1cccc(N(C)C)c1 + [H] | 84.2 |
| C-C | [CH2]SC + CN(C)c1cccc([C]=O)c1 | 76.4 |
| C-S | [CH3] + CN(C)c1cccc(C(=O)C[S])c1 | 74.9 |
| C-N | C[N]c1cccc(C(=O)CSC)c1 + [CH3] | 70.8 |
| C-S | C[S] + [CH2]C(=O)c1cccc(N(C)C)c1 | 67.3 |

Clc1cocc1Br:

| bond | radicals formed | enthalpy of homolysis (kcal/mol) |
| --- | --- | --- |
| C-H | Clc1[c]occ1Br + [H] | 121.6 |
| C-H | Clc1co[c]c1Br + [H] | 121.5 |
| C-Cl | [Cl] + Brc1[c]coc1 | 101.3 |
| C-Br | Clc1[c]coc1 + [Br] | 87.0 |

C=CC(N)C(=O)OCC(F)(F)F:

| bond | radicals formed | enthalpy of homolysis (kcal/mol) |
| --- | --- | --- |
| C-F | C=CC(N)C(=O)OC[C](F)F + [F] | 126.9 |
| C-H | [CH]=CC(N)C(=O)OCC(F)(F)F + [H] | 112.0 |
| C-H | C=[C]C(N)C(=O)OCC(F)(F)F + [H] | 110.5 |
| N-H | C=CC([NH])C(=O)OCC(F)(F)F + [H] | 102.6 |
| C-H | C=CC(N)C(=O)O[CH]C(F)(F)F + [H] | 100.7 |
| C-O | C=CC(N)[C]=O + [O]CC(F)(F)F | 99.1 |
| C-C | [CH2]OC(=O)C(N)C=C + F[C](F)F | 97.0 |
| C-C | [CH]=C + N[CH]C(=O)OCC(F)(F)F | 79.9 |
| C-C | C=C[CH]N + O=[C]OCC(F)(F)F | 72.4 |
| C-H | C=C[C](N)C(=O)OCC(F)(F)F + [H] | 69.7 |
| C-N | C=C[CH]C(=O)OCC(F)(F)F + [NH2] | 69.1 |

NCc1ccc(F)cn1:

| bond | radicals formed | enthalpy of homolysis (kcal/mol) |
| --- | --- | --- |
| C-F | NCc1cc[c]cn1 + [F] | 125.6 |
| C-H | NCc1c[c]c(F)cn1 + [H] | 114.2 |
| C-H | NCc1[c]cc(F)cn1 + [H] | 113.0 |
| C-H | NCc1ccc(F)[c]n1 + [H] | 107.9 |
| N-H | [NH]Cc1ccc(F)cn1 + [H] | 99.5 |
| C-C | [CH2]N + Fc1cc[c]nc1 | 93.1 |
| C-H | N[CH]c1ccc(F)cn1 + [H] | 77.1 |
| C-N | [NH2] + [CH2]c1ccc(F)cn1 | 74.9 |

CC(C)c1cccc(C(=O)CN)c1:

| bond | radicals formed | enthalpy of homolysis (kcal/mol) |
| --- | --- | --- |
| C-H | CC(C)c1c[c]cc(C(=O)CN)c1 + [H] | 112.7 |
| C-H | CC(C)c1[c]ccc(C(=O)CN)c1 + [H] | 112.2 |
| C-H | CC(C)c1cc[c]c(C(=O)CN)c1 + [H] | 111.9 |
| C-H | CC(C)c1[c]c(C(=O)CN)ccc1 + [H] | 110.9 |
| C-H | [CH2]C(C)c1cccc(C(=O)CN)c1 + [H] | 101.6 |
| C-C | C[CH]C + NCC(=O)c1c[c]ccc1 | 101.1 |
| N-H | CC(C)c1cccc(C(=O)C[NH])c1 + [H] | 100.2 |
| C-C | CC(C)c1c[c]ccc1 + NC[C]=O | 97.6 |
| C-H | C[C](C)c1cccc(C(=O)CN)c1 + [H] | 87.0 |
| C-N | [CH2]C(=O)c1cccc(C(C)C)c1 + [NH2] | 80.8 |
| C-C | CC(C)c1cccc([C]=O)c1 + [CH2]N | 77.4 |
| C-C | [CH3] + C[CH]c1cccc(C(=O)CN)c1 | 76.7 |
| C-H | CC(C)c1cccc(C(=O)[CH]N)c1 + [H] | 76.0 |